Proton affinities (computed, gas phase, 298.15 K, from a machine-learned potential, ±2 kJ/mol):

C=C(C)SC

ion formed	atom	proton affinity (kJ/mol)
C=C(C)[SH+]C	S	837.5

CS(=O)CCc1ccc(C#N)cc1

ion formed	atom	proton affinity (kJ/mol)
CS(=[OH+])CCc1ccc(C#N)cc1	O	886.6
CS(=O)CCc1ccc(C#[NH+])cc1	N	830.8

CC#CC(C=O)C=COC(F)(F)F

ion formed	atom	proton affinity (kJ/mol)
CC#CC(C=[OH+])C=COC(F)(F)F	O	801.8

O=[N+]([O-])c1ccc(Cl)nc1

ion formed	atom	proton affinity (kJ/mol)
O=[N+]([O-])c1ccc(Cl)[nH+]c1	N	848.5

C#CCC=CCOC(C=C)C(C)(C)C

ion formed	atom	proton affinity (kJ/mol)
C#CCC=CC[OH+]C(C=C)C(C)(C)C	O	869.4

NC(=O)COB(O)O

ion formed	atom	proton affinity (kJ/mol)
NC(=[OH+])COB(O)O	O	877.9
NC(=O)COB(O)[OH2+]	O	788.4
NC(=O)C[OH+]B(O)O	O	779.8

FCC1CN1

ion formed	atom	proton affinity (kJ/mol)
FCC1C[NH2+]1	N	907.6

O=[N+]([O-])c1cncc(F)c1

ion formed	atom	proton affinity (kJ/mol)
O=[N+]([O-])c1c[nH+]cc(F)c1	N	846.8

CC(=O)NCCC(C)C(C)C

ion formed	atom	proton affinity (kJ/mol)
CC(=[OH+])NCCC(C)C(C)C	O	907.2

CC(=O)ON1CCC(C(=O)O)CC1

ion formed	atom	proton affinity (kJ/mol)
CC(=O)O[NH+]1CCC(C(=O)O)CC1	N	938.6

C1CSC2SCNCC2C1

ion formed	atom	proton affinity (kJ/mol)
C1CSC2SC[NH2+]CC2C1	N	926.5
C1CSC2[SH+]CNCC2C1	S	868.1
C1C[SH+]C2SCNCC2C1	S	855.6

C=CCCSSCc1ccco1

ion formed	atom	proton affinity (kJ/mol)
C=CCC[SH+]SCc1ccco1	S	840.1
C=CCCS[SH+]Cc1ccco1	S	820.6